**Geometry, calculated (isolated molecules, Å, at the energy minimum)**

11
C3H7P
H -1.9476 -0.8504 -0.1431
P -1.1063 -1.3949 0.8522
H -0.0747 1.9436 -1.1082
H 1.9216 0.3931 -0.5718
C 0.5079 -0.9630 0.1256
H 1.2154 -1.7786 0.0399
H -0.9019 1.3131 0.3162
C 0.0762 1.5072 -0.1198
H -1.1726 -2.7012 0.3241
H 0.5735 2.2622 0.4895
C 0.9085 0.2688 -0.2047

Structure: C/C=C\P

24
C7H12N2O3
C -0.8500 -0.0767 2.1125
H -1.3296 -0.7562 -3.5960
H 3.0236 -1.7356 0.7702
H 2.8851 -0.7854 -0.7204
C 0.5926 0.3291 0.0800
H 0.1490 2.2917 3.5855
C -0.8119 0.3875 0.6889
H 1.1319 -0.1223 -1.9969
N -1.6349 -0.4692 -0.1751
C -0.9224 -0.7104 -1.4219
C -1.7821 -0.4730 -2.6296
H -1.2139 -1.0725 2.3230
C 0.2888 0.2403 -1.4123
C 2.6254 -0.8211 0.3413
O -0.0224 1.8743 2.7392
H 0.0012 1.2266 -1.7831
H -2.5263 -0.0383 -0.3848
H 1.1794 1.2091 0.3531
H -1.1372 1.4310 0.6618
N -0.5033 0.6057 3.1310
O 1.2298 -0.8432 0.5439
H -0.5618 -1.7433 -1.4701
H 3.0761 0.0393 0.8436
O -2.8872 0.0126 -2.5838

Structure: CO[C@H]1C[C@H](C=O)N[C@H]1/C=N\O

24
C7H12N2O3
H 0.8754 -2.1735 1.3018
H -0.7089 1.2131 -1.5308
H 1.2636 0.4920 -0.0937
C 0.7203 -0.1611 0.6040
C 0.3063 -2.0495 -0.7748
C -0.7818 -0.1695 0.2282
H 1.0764 1.8339 3.1514
H 0.2169 -3.1400 -0.8091
O 0.5071 -0.8130 -2.8318
O -2.3511 2.8387 -1.0177
O 0.9864 0.2360 1.9221
H 2.2248 -1.7087 0.2527
H -3.0652 3.3136 -0.5875
C -1.1892 1.0225 -0.5728
C 0.9690 -1.6270 -2.0694
H -0.2983 1.8712 2.0258
C 0.7571 1.6160 2.1368
N -0.9793 -1.4233 -0.5271
H -1.4784 -1.2565 -1.3907
H 1.9352 -2.1203 -2.2859
C 1.1533 -1.6065 0.4149
H 1.3412 2.2200 1.4358
N -2.1127 1.7800 -0.1309
H -1.3680 -0.1880 1.1488

Structure: CO[C@H]1C[C@H](C=O)N[C@@H]1/C=N/O

24
C7H12N2O3
H 1.8315 -0.9693 -0.7276
O -1.2475 -0.2993 0.2018
C -0.4539 2.3932 0.4524
H -2.7287 -0.9810 -1.0755
C -2.5496 -0.1909 -0.3411
C -0.2315 -0.4116 -0.7762
H 1.2437 2.5505 -0.7964
H -3.2429 -0.3066 0.4865
H 2.4010 0.9815 0.3327
O -1.4014 2.9795 -0.0106
C -0.0118 0.9051 -1.5132
H -2.7140 0.7829 -0.8054
C 0.6231 1.7425 -0.4042
C 1.0232 -1.4927 1.1422
H -0.4356 -1.2583 -1.4376
N 1.7719 -2.5219 1.1383
C 1.0922 -0.5708 -0.0277
H 2.2026 -4.0002 2.1857
H -0.9210 1.3543 -1.9038
H 0.6884 0.7517 -2.3345
H -0.2931 2.2998 1.5396
N 1.4116 0.8042 0.4020
O 1.5838 -3.2768 2.3047
H 0.3578 -1.2660 1.9679

Structure: CO[C@H]1C[C@@H](C=O)N[C@H]1/C=N/O